Tautomers (computed, gas phase, 298.15 K, ±2 kJ/mol):

tautomer A,tautomer B,ΔH (A to B) (kJ/mol),ΔG (A to B) (kJ/mol)
CCC(C=C(C)O)(OC)OC,CCC(CC(C)=O)(OC)OC,-22.1,-21.4
C=C(O)CC(CC)(OC)OC,CCC(CC(C)=O)(OC)OC,-50.2,-52.0